**Calculated conformers (gas phase, atoms numbered as in the SMILES, hydrogens last, ±0.004 eV)**

C[C@@H](c1nnc(C(N)=O)o1)[C@H](NN)C(C)(C)CO

conformer: shape | relative energy (eV)
1: C1-C2-C3-N4 65°; N5-C6-C7-N8 0°; C6-C7-N8-H23 1°; C1-C2-C11-N12 -63°; C2-C11-N12-N13 82°; hydrogen bond N12-H···N4 2.24 Å | 0.000
2: C1-C2-C3-N4 -142°; N5-C6-C7-N8 7°; C6-C7-N8-H23 -176°; C1-C2-C11-N12 -98°; C2-C11-N12-N13 76°; hydrogen bond O18-H···N4 1.91 Å | 0.012
3: C1-C2-C3-N4 112°; N5-C6-C7-N8 0°; C6-C7-N8-H23 -179°; C1-C2-C11-N12 -169°; C2-C11-N12-N13 -52°; hydrogen bond N12-H···N4 2.17 Å | 0.071
4: C1-C2-C3-N4 40°; N5-C6-C7-N8 -7°; C6-C7-N8-H23 176°; C1-C2-C11-N12 -164°; C2-C11-N12-N13 -68° | 0.091
5: C1-C2-C3-N4 -131°; N5-C6-C7-N8 0°; C6-C7-N8-H23 179°; C1-C2-C11-N12 -170°; C2-C11-N12-N13 -54° | 0.195

CO[C@@H]1CCC[C@@H]1OC(C)=O

1: C1-O2-C3-C4 -82°; C6-C7-O8-C9 173°; C7-O8-C9-C10 178° | 0.000
2: C1-O2-C3-C4 -177°; C6-C7-O8-C9 86°; C7-O8-C9-C10 180° | 0.008
3: C1-O2-C3-C4 -83°; C6-C7-O8-C9 79°; C7-O8-C9-C10 -180° | 0.038
4: C1-O2-C3-C4 -70°; C6-C7-O8-C9 86°; C7-O8-C9-C10 179° | 0.041
5: C1-O2-C3-C4 -68°; C6-C7-O8-C9 149°; C7-O8-C9-C10 173° | 0.043

CO[C@@H]1CCC[C@H]1OC(C)=O

1: C1-O2-C3-C4 -166°; C6-C7-O8-C9 -164°; C7-O8-C9-C10 179° | 0.000
2: C1-O2-C3-C4 -167°; C6-C7-O8-C9 -82°; C7-O8-C9-C10 -180° | 0.018
3: C1-O2-C3-C4 -167°; C6-C7-O8-C9 -84°; C7-O8-C9-C10 179° | 0.024
4: C1-O2-C3-C4 -81°; C6-C7-O8-C9 -83°; C7-O8-C9-C10 179° | 0.030
5: C1-O2-C3-C4 -70°; C6-C7-O8-C9 -79°; C7-O8-C9-C10 -179° | 0.045

C#Cc1cccc(CCCl)c1

1: C6-C7-C8-C9 89°; C7-C8-C9-Cl10 -180° | 0.000
2: C6-C7-C8-C9 96°; C7-C8-C9-Cl10 -67° | 0.016

CSCOC(=O)/C=C/P(C)C

1: C1-S2-C3-O4 70°; S2-C3-O4-C5 179°; C3-O4-C5-O6 0°; O4-C5-C7-C8 -179°; C7-C8-P9-C10 -22° | 0.000
2: C1-S2-C3-O4 -70°; S2-C3-O4-C5 173°; C3-O4-C5-O6 0°; O4-C5-C7-C8 178°; C7-C8-P9-C10 -25° | 0.000
3: C1-S2-C3-O4 71°; S2-C3-O4-C5 84°; C3-O4-C5-O6 4°; O4-C5-C7-C8 179°; C7-C8-P9-C10 -131° | 0.010
4: C1-S2-C3-O4 69°; S2-C3-O4-C5 180°; C3-O4-C5-O6 -1°; O4-C5-C7-C8 -179°; C7-C8-P9-C10 -126° | 0.044

CSCOC(=O)/C=C\P(C)C

1: C1-S2-C3-O4 69°; S2-C3-O4-C5 174°; C3-O4-C5-O6 -2°; O4-C5-C7-C8 -8°; C7-C8-P9-C10 78° | 0.000
2: C1-S2-C3-O4 71°; S2-C3-O4-C5 178°; C3-O4-C5-O6 0°; O4-C5-C7-C8 -174°; C7-C8-P9-C10 -73° | 0.002
3: C1-S2-C3-O4 -69°; S2-C3-O4-C5 -175°; C3-O4-C5-O6 0°; O4-C5-C7-C8 -173°; C7-C8-P9-C10 -175° | 0.006
4: C1-S2-C3-O4 67°; S2-C3-O4-C5 149°; C3-O4-C5-O6 1°; O4-C5-C7-C8 -177°; C7-C8-P9-C10 -171° | 0.015